Calculated electron affinities of radicals (isolated molecules, 298.15 K, ±0.6 kcal/mol)

radical	anion	electron affinity (kcal/mol)
[CH2]C(=O)NC1CCCC(C(C)C)O1	[CH2-]C(=O)NC1CCCC(C(C)C)O1	37.6
CC(=O)[N]C1CCCC(C(C)C)O1	CC(=O)[N-]C1CCCC(C(C)C)O1	67.6